Enthalpies of isomers of C16H18N4O4 (computed, gas phase, 298.15 K, ±0.015 eV):

isomer	enthalpy above the lowest of these (eV)
NC[C@H]1CC[C@@H](NC(=O)COC(=O)c2cnc3ccccc3n2)O1	0.000
NC[C@H]1CC[C@H](NC(=O)COC(=O)c2cnc3ccccc3n2)O1	0.163